Reaction energies (calculated, gas phase, 298.15 K, ±0.6 kcal/mol)

reaction: type | reaction enthalpy (kcal/mol)
Cc1coc(C=O)n1 + OO (hydrogen peroxide) → Cc1coc(C(=O)O)n1 + O (water): oxidation of the C(=O)-H group with hydrogen peroxide | -85.5
Cc1coc(C=O)n1 + C (methane) → C=O (formaldehyde) + Cc1coc(C)n1: exchange of groups with methane | 5.8
Cc1coc(C=O)n1 + C#N (hydrogen cyanide) → Cc1coc(C(O)C#N)n1: addition of hydrogen cyanide to the carbonyl group | -11.6
Cc1coc(C=O)n1 + O (water) → Cc1coc(C(O)O)n1: hydration of the carbonyl group | -6.5
Cc1coc(C=O)n1 + CN (methylamine) → CN=Cc1nc(C)co1 + O (water): imine formation with methylamine | -7.1
Cc1coc(C=O)n1 + CO (methanol) → COC(O)c1nc(C)co1: addition of methanol to the carbonyl group | -11.7
Cc1coc(C=O)n1 + ClCl (chlorine) → O=Cc1nc(CCl)co1 + Cl (hydrogen chloride): chlorination of a saturated carbon | -24.8
Cc1coc(C=O)n1 + [H][H] (hydrogen) → Cc1coc(CO)n1: hydrogenation of the C=O bond | -19.6